Conformers, computed (isolated molecules, atoms numbered as in the SMILES, hydrogens last, ±0.1 kcal/mol):

N[C@H]1CC[C@H]2CCC[C@H]2OC[C@@H]1C(=O)c1cccc2ccccc12

conformer,shape,relative energy (kcal/mol)
1,H25-N1-C2-C3 165°; C11-C12-C13-O14 -64°; C12-C13-C15-C16 44°,0.00
2,H25-N1-C2-C3 -64°; C11-C12-C13-O14 -65°; C12-C13-C15-C16 -34°,1.95
3,H25-N1-C2-C3 -66°; C11-C12-C13-O14 -17°; C12-C13-C15-C16 -42°; hydrogen bond N1-H···O10 2.25 Å,2.49
4,H25-N1-C2-C3 48°; C11-C12-C13-O14 -78°; C12-C13-C15-C16 -26°,2.66
5,H25-N1-C2-C3 177°; C11-C12-C13-O14 -71°; C12-C13-C15-C16 -32°,2.98

N[C@H]1CC[C@H]2CCC[C@@H]2OC[C@H]1C(=O)c1cccc2ccccc12

conformer,shape,relative energy (kcal/mol)
1,H25-N1-C2-C3 164°; C11-C12-C13-O14 120°; C12-C13-C15-C16 -24°,0.00
2,H25-N1-C2-C3 47°; C11-C12-C13-O14 121°; C12-C13-C15-C16 -29°,0.04
3,H25-N1-C2-C3 61°; C11-C12-C13-O14 27°; C12-C13-C15-C16 40°,0.63
4,H25-N1-C2-C3 63°; C11-C12-C13-O14 57°; C12-C13-C15-C16 -129°; hydrogen bond N1-H···O14 2.25 Å,0.80
5,H25-N1-C2-C3 63°; C11-C12-C13-O14 118°; C12-C13-C15-C16 -44°,0.98

N[C@H]1CC[C@H]2CCC[C@@H]2OC[C@@H]1C(=O)c1cccc2ccccc12

conformer,shape,relative energy (kcal/mol)
1,H25-N1-C2-C3 163°; C11-C12-C13-O14 -109°; C12-C13-C15-C16 57°; hydrogen bond N1-H···O14 2.30 Å,0.00
2,H25-N1-C2-C3 160°; C11-C12-C13-O14 -103°; C12-C13-C15-C16 -113°,0.70
3,H25-N1-C2-C3 46°; C11-C12-C13-O14 -92°; C12-C13-C15-C16 -22°,0.99
4,H25-N1-C2-C3 169°; C11-C12-C13-O14 85°; C12-C13-C15-C16 43°,1.66
5,H25-N1-C2-C3 -67°; C11-C12-C13-O14 -110°; C12-C13-C15-C16 -110°,2.43

CSc1cccc(N(C)C)c1

conformer,shape,relative energy (kcal/mol)
1,C1-S2-C3-C4 -57°; C6-C7-N8-C9 18°,0.00
2,C1-S2-C3-C4 63°; C6-C7-N8-C9 -18°,0.03
3,C1-S2-C3-C4 -117°; C6-C7-N8-C9 -163°,0.13
4,C1-S2-C3-C4 -122°; C6-C7-N8-C9 19°,0.23

C=C[C@H]1SCC[C@H]1O[C@H](C)C(=O)OC

conformer,shape,relative energy (kcal/mol)
1,C1-C2-C3-S4 114°; C6-C7-O8-C9 -169°; C7-O8-C9-C10 -169°; O8-C9-C11-O12 12°; C9-C11-O13-C14 -178°,0.00
2,C1-C2-C3-S4 115°; C6-C7-O8-C9 -170°; C7-O8-C9-C10 -170°; O8-C9-C11-O12 -157°; C9-C11-O13-C14 177°,0.61
3,C1-C2-C3-S4 -1°; C6-C7-O8-C9 -165°; C7-O8-C9-C10 -168°; O8-C9-C11-O12 11°; C9-C11-O13-C14 -178°,1.16
4,C1-C2-C3-S4 -2°; C6-C7-O8-C9 -166°; C7-O8-C9-C10 -171°; O8-C9-C11-O12 -157°; C9-C11-O13-C14 178°,1.69

C=C[C@H]1SCC[C@H]1O[C@@H](C)C(=O)OC

conformer,shape,relative energy (kcal/mol)
1,C1-C2-C3-S4 112°; C6-C7-O8-C9 -84°; C7-O8-C9-C10 167°; O8-C9-C11-O12 -14°; C9-C11-O13-C14 177°,0.00
2,C1-C2-C3-S4 -4°; C6-C7-O8-C9 -86°; C7-O8-C9-C10 168°; O8-C9-C11-O12 -11°; C9-C11-O13-C14 178°,0.82
3,C1-C2-C3-S4 115°; C6-C7-O8-C9 -85°; C7-O8-C9-C10 169°; O8-C9-C11-O12 -11°; C9-C11-O13-C14 178°,1.18
4,C1-C2-C3-S4 118°; C6-C7-O8-C9 -145°; C7-O8-C9-C10 84°; O8-C9-C11-O12 -153°; C9-C11-O13-C14 177°,1.35
5,C1-C2-C3-S4 119°; C6-C7-O8-C9 -146°; C7-O8-C9-C10 92°; O8-C9-C11-O12 -1°; C9-C11-O13-C14 -180°,1.67